## Calculated geometry (isolated molecules, Å, at the energy minimum)

### C=Cc1cccc(CC2CCC2)c1, C13H16

Rotational constants (GHz): 1.325, 0.466, 0.374

29
C=Cc1cccc(CC2CCC2)c1 C13H16
C -3.8793 -0.2942 -0.8623
C -3.1128 -1.2352 -1.4218
C -1.6447 -1.2777 -1.4209
C -1.0011 -2.4439 -1.8382
C 0.3867 -2.5256 -1.8367
C 1.1468 -1.4412 -1.4212
C 0.5279 -0.2574 -1.0112
C 1.3481 0.9006 -0.5135
C 1.6199 0.7933 0.9773
C 0.4369 0.9412 1.9614
C 1.3879 1.7012 2.9126
C 2.3051 1.9742 1.7005
C -0.8609 -0.1905 -1.0205
H -3.4615 0.5497 -0.3314
H -4.9556 -0.3557 -0.9196
H -3.5980 -2.0672 -1.9197
H -1.5943 -3.2891 -2.1622
H 0.8731 -3.4338 -2.1641
H 2.2277 -1.5036 -1.4246
H 2.2962 0.9428 -1.0545
H 0.8215 1.8383 -0.7082
H 2.1563 -0.1345 1.1896
H -0.0464 0.0367 2.3232
H -0.3215 1.6095 1.5498
H 1.8613 1.0234 3.6211
H 0.9897 2.5571 3.4522
H 2.0489 2.9185 1.2178
H 3.3822 1.9297 1.8478
H -1.3400 0.7334 -0.7227

### C=Cc1cccc(CCC)c1, C11H14

Rotational constants (GHz): 1.609, 0.768, 0.579

25
C=Cc1cccc(CCC)c1 C11H14
C 1.1189 -2.0523 -2.7850
C -0.0492 -1.4031 -2.7708
C -0.6323 -0.6781 -1.6343
C -1.7499 0.1291 -1.8500
C -2.3246 0.8378 -0.8004
C -1.7899 0.7443 0.4766
C -0.6752 -0.0634 0.7219
C -0.0825 -0.1323 2.1032
C 0.7694 1.0954 2.4414
C 1.9960 1.2299 1.5512
C -0.1136 -0.7661 -0.3371
H 1.7672 -2.0937 -1.9210
H 1.4568 -2.5561 -3.6779
H -0.6403 -1.3838 -3.6797
H -2.1678 0.2006 -2.8456
H -3.1924 1.4571 -0.9797
H -2.2430 1.2898 1.2949
H 0.5335 -1.0302 2.1899
H -0.8861 -0.2237 2.8361
H 0.1508 1.9913 2.3537
H 1.0792 1.0288 3.4860
H 2.5921 2.0963 1.8333
H 1.7135 1.3415 0.5051
H 2.6309 0.3462 1.6319
H 0.7385 -1.4054 -0.1434

### C=Cc1cccc(CCO)c1, C10H12O

Rotational constants (GHz): 1.580, 0.802, 0.586

23
C=Cc1cccc(CCO)c1 C10H12O
C -1.2088 -3.2716 0.1570
C -0.0150 -2.8740 -0.2929
C 0.4373 -1.4860 -0.4552
C 1.7742 -1.2421 -0.7711
C 2.2413 0.0589 -0.9257
C 1.3775 1.1323 -0.7647
C 0.0311 0.9163 -0.4554
C -0.8938 2.0767 -0.2167
C -0.8302 2.5475 1.2339
O -1.2508 1.5485 2.1440
C -0.4225 -0.3905 -0.3084
H -1.9762 -2.5721 0.4578
H -1.4429 -4.3221 0.2399
H 0.7151 -3.6294 -0.5613
H 2.4502 -2.0777 -0.8963
H 3.2785 0.2328 -1.1754
H 1.7411 2.1442 -0.8889
H -1.9210 1.7910 -0.4450
H -0.6240 2.9115 -0.8662
H 0.1860 2.8810 1.4674
H -1.5046 3.3886 1.3818
H -0.6724 0.7894 2.0319
H -1.4702 -0.5531 -0.0903

### C=Cc1cccc(CP(C)C)c1, C11H15P

Rotational constants (GHz): 1.271, 0.539, 0.430

27
C=Cc1cccc(CP(C)C)c1 C11H15P
C -0.3537 -2.9192 -2.3027
C 0.3472 -2.9828 -1.1665
C 0.7245 -1.8467 -0.3147
C 1.2115 -2.0933 0.9704
C 1.5669 -1.0396 1.8041
C 1.4379 0.2715 1.3656
C 0.9567 0.5470 0.0818
C 0.7844 1.9589 -0.3851
P -0.8775 2.7491 -0.0886
C -2.0046 1.4944 -0.8129
C -1.1377 2.3711 1.6887
C 0.6154 -0.5206 -0.7444
H -0.5819 -3.8149 -2.8607
H -0.7230 -1.9839 -2.6995
H 0.6665 -3.9552 -0.8083
H 1.3090 -3.1145 1.3145
H 1.9481 -1.2415 2.7955
H 1.7217 1.0894 2.0152
H 1.5128 2.6142 0.0964
H 0.9575 2.0326 -1.4606
H -1.8751 1.4607 -1.8948
H -1.8451 0.4972 -0.4011
H -3.0305 1.8019 -0.6107
H -0.4383 2.9452 2.2962
H -1.0193 1.3105 1.9124
H -2.1469 2.6810 1.9600
H 0.2736 -0.3124 -1.7503

### C=Cc1cccc(Cc2ccc(Cl)cc2)c1, C15H13Cl

Rotational constants (GHz): 1.144, 0.188, 0.183

29
C=Cc1cccc(Cc2ccc(Cl)cc2)c1 C15H13Cl
C -1.7959 -3.2338 -2.7898
C -1.7391 -1.9397 -3.1189
C -1.5011 -0.8128 -2.2080
C -1.5602 0.4860 -2.7114
C -1.3448 1.5817 -1.8799
C -1.0636 1.3904 -0.5365
C -0.9978 0.0968 -0.0079
C -0.6733 -0.1050 1.4509
C 0.7060 0.3848 1.8241
C 0.8971 1.2225 2.9192
C 2.1683 1.6599 3.2801
C 3.2589 1.2490 2.5300
Cl 4.8478 1.7820 2.9689
C 3.0973 0.4170 1.4287
C 1.8219 -0.0065 1.0823
C -1.2147 -0.9866 -0.8471
H -1.9784 -3.9841 -3.5439
H -1.6680 -3.5798 -1.7737
H -1.8859 -1.6649 -4.1575
H -1.7776 0.6374 -3.7605
H -1.3953 2.5826 -2.2850
H -0.8841 2.2406 0.1091
H -1.4097 0.4148 2.0661
H -0.7575 -1.1672 1.6901
H 0.0432 1.5407 3.5032
H 2.3123 2.3107 4.1297
H 3.9597 0.1122 0.8545
H 1.6906 -0.6432 0.2166
H -1.1562 -1.9854 -0.4336

### C=Cc1cccc(Cc2cccs2)c1, C13H12S

Rotational constants (GHz): 1.299, 0.336, 0.301

26
C=Cc1cccc(Cc2cccs2)c1 C13H12S
C 2.5461 -0.9877 -3.3179
C 1.2401 -1.2691 -3.2884
C 0.3448 -1.1458 -2.1310
C -1.0262 -1.3198 -2.3156
C -1.9093 -1.1983 -1.2462
C -1.4306 -0.9051 0.0209
C -0.0587 -0.7394 0.2322
C 0.4598 -0.4176 1.6136
C 0.0048 0.9208 2.1137
C -0.7799 1.1936 3.1991
C -1.0230 2.5850 3.3783
C -0.4164 3.3430 2.4204
S 0.4435 2.3731 1.2995
C 0.8118 -0.8610 -0.8411
H 3.1142 -1.1132 -4.2270
H 3.0791 -0.6224 -2.4515
H 0.7657 -1.6152 -4.1998
H -1.4025 -1.5468 -3.3047
H -2.9697 -1.3330 -1.4059
H -2.1153 -0.7995 0.8527
H 0.1111 -1.1691 2.3241
H 1.5500 -0.4657 1.6076
H -1.1652 0.4207 3.8481
H -1.6177 2.9994 4.1775
H -0.4304 4.4140 2.3103
H 1.8740 -0.7407 -0.6689